Calculated bond strengths of CSc1cc(O)nc(S(C)(=O)=O)c1 (gas phase, 298.15 K, machine-learned potential, ±0.6 kcal/mol)

bond: radicals formed; bond dissociation enthalpy (kcal/mol)
- C-H: CSc1[c]c(S(C)(=O)=O)nc(O)c1 + [H] (hydrogen atom); 116.4
- C-O: CSc1c[c]nc(S(C)(=O)=O)c1 + [OH] (hydroxyl radical); 115.8
- C-H: CSc1[c]c(O)nc(S(C)(=O)=O)c1 + [H] (hydrogen atom); 115.0
- C-H: [CH2]S(=O)(=O)c1cc(SC)cc(O)n1 + [H] (hydrogen atom); 104.8
- O-H: CSc1cc([O])nc(S(C)(=O)=O)c1 + [H] (hydrogen atom); 97.9
- C-H: [CH2]Sc1cc(O)nc(S(C)(=O)=O)c1 + [H] (hydrogen atom); 95.4
- C-S: C[S] + CS(=O)(=O)c1c[c]cc(O)n1; 88.3
- C-S: CSc1c[c]nc(O)c1 + C[S](=O)=O; 77.6
- C-S: [CH3] (methyl radical) + CS(=O)(=O)c1cc([S])cc(O)n1; 73.7
- C-S: CSc1cc(O)nc([S](=O)=O)c1 + [CH3] (methyl radical); 72.8